Conformers (computed, isolated molecules, atoms numbered as in the SMILES, hydrogens last, machine-learned potential, ±0.4 kJ/mol)

C=CCC/N=C\c1ccc(N)cc1:

conformer: shape | relative energy (kJ/mol)
1: C1-C2-C3-C4 118°; C2-C3-C4-N5 64°; C3-C4-N5-C6 -147°; N5-C6-C7-C8 147°; C9-C10-N11-H24 -26° | 0.00
2: C1-C2-C3-C4 116°; C2-C3-C4-N5 175°; C3-C4-N5-C6 147°; N5-C6-C7-C8 35°; C9-C10-N11-H24 -26° | 0.76
3: C1-C2-C3-C4 118°; C2-C3-C4-N5 178°; C3-C4-N5-C6 -149°; N5-C6-C7-C8 149°; C9-C10-N11-H24 -26° | 0.89
4: C1-C2-C3-C4 120°; C2-C3-C4-N5 177°; C3-C4-N5-C6 104°; N5-C6-C7-C8 149°; C9-C10-N11-H24 25° | 1.21

C=CCC/N=C/c1ccc([N+](=O)[O-])cc1:

1: C1-C2-C3-C4 116°; C2-C3-C4-N5 64°; C3-C4-N5-C6 -121°; N5-C6-C7-C8 -1°; C9-C10-N11-O12 0° | 0.00
2: C1-C2-C3-C4 109°; C2-C3-C4-N5 -71°; C3-C4-N5-C6 106°; N5-C6-C7-C8 179°; C9-C10-N11-O12 179° | 0.07
3: C1-C2-C3-C4 -116°; C2-C3-C4-N5 -173°; C3-C4-N5-C6 -118°; N5-C6-C7-C8 0°; C9-C10-N11-O12 0° | 1.04
4: C1-C2-C3-C4 116°; C2-C3-C4-N5 180°; C3-C4-N5-C6 -122°; N5-C6-C7-C8 -2°; C9-C10-N11-O12 0° | 1.80
5: C1-C2-C3-C4 -122°; C2-C3-C4-N5 -63°; C3-C4-N5-C6 -122°; N5-C6-C7-C8 2°; C9-C10-N11-O12 180° | 2.41

C=CCC/N=C\c1ccc([N+](=O)[O-])cc1:

1: C1-C2-C3-C4 117°; C2-C3-C4-N5 64°; C3-C4-N5-C6 -143°; N5-C6-C7-C8 141°; C9-C10-N11-O12 179° | 0.00
2: C1-C2-C3-C4 -118°; C2-C3-C4-N5 -64°; C3-C4-N5-C6 141°; N5-C6-C7-C8 45°; C9-C10-N11-O12 0° | 0.00
3: C1-C2-C3-C4 113°; C2-C3-C4-N5 -72°; C3-C4-N5-C6 106°; N5-C6-C7-C8 60°; C9-C10-N11-O12 179° | 0.26
4: C1-C2-C3-C4 119°; C2-C3-C4-N5 176°; C3-C4-N5-C6 112°; N5-C6-C7-C8 137°; C9-C10-N11-O12 179° | 0.67
5: C1-C2-C3-C4 -116°; C2-C3-C4-N5 180°; C3-C4-N5-C6 112°; N5-C6-C7-C8 134°; C9-C10-N11-O12 178° | 2.00

C=CC/N=C/C#N:

1: C1-C2-C3-N4 125°; C2-C3-N4-C5 -122° | 0.00
2: C1-C2-C3-N4 -5°; C2-C3-N4-C5 119° | 0.75
3: C1-C2-C3-N4 -120°; C2-C3-N4-C5 -117° | 3.11
4: C1-C2-C3-N4 0°; C2-C3-N4-C5 178° | 7.92

C=CC/N=C\C#N:

1: C1-C2-C3-N4 -124°; C2-C3-N4-C5 119° | 0.00
2: C1-C2-C3-N4 -3°; C2-C3-N4-C5 119° | 1.74
3: C1-C2-C3-N4 116°; C2-C3-N4-C5 100° | 3.31
4: C1-C2-C3-N4 -1°; C2-C3-N4-C5 -178° | 4.41

C=CC/N=C\C(C)(C)C:

1: C1-C2-C3-N4 -9°; C2-C3-N4-C5 109°; N4-C5-C6-C7 69° | 0.00
2: C1-C2-C3-N4 -132°; C2-C3-N4-C5 122°; N4-C5-C6-C7 63° | 0.10
3: C1-C2-C3-N4 -130°; C2-C3-N4-C5 126°; N4-C5-C6-C7 -64° | 0.11